**Computed enthalpies of isomers of C6H12O3S (isolated molecules, 298.15 K, ±0.8 kJ/mol)**

| isomer | relative enthalpy (kJ/mol) |
| --- | --- |
| CO[C@](O)(CSC)[C@@H]1CO1 | 0.0 |
| CO[C@](O)(CSC)[C@H]1CO1 | 3.7 |